**Computed conformers of CC(=O)NCC[C@H](N)Br (isolated molecules, atoms numbered as in the SMILES, hydrogens last, machine-learned potential, ±0.4 kJ/mol)**

conformer: shape | ΔE (kJ/mol)
- 1: C1-C2-N4-C5 178°; C2-N4-C5-C6 79°; N4-C5-C6-C7 49°; C5-C6-C7-N8 177°; C6-C7-N8-H19 179° | 0.00
- 2: C1-C2-N4-C5 179°; C2-N4-C5-C6 -77°; N4-C5-C6-C7 175°; C5-C6-C7-N8 -174°; C6-C7-N8-H19 -180° | 5.12